## Enthalpies of homolysis (computed, gas phase, 298.15 K, from a machine-learned potential, ±2 kJ/mol)

### SC1CCCCC1S

bond,radicals formed,enthalpy of homolysis (kJ/mol)
C-H,SC1[CH]CCCC1S + [H],417
C-H,SC1C[CH]CCC1S + [H],415
C-H,S[C]1CCCCC1S + [H],389
S-H,[S]C1CCCCC1S + [H],365
C-S,[SH] + SC1[CH]CCCC1,311

### c1ccc(C2CCCCC2C2CC2)cc1

bond,radicals formed,enthalpy of homolysis (kJ/mol)
C-H,[c]1ccc(C2CCCCC2C2CC2)cc1 + [H],472
C-H,[c]1cccc(C2CCCCC2C2CC2)c1 + [H],470
C-H,[c]1ccccc1C1CCCCC1C1CC1 + [H],467
C-H,[CH]1CC1C1CCCCC1c1ccccc1 + [H],454
C-H,c1ccc(C2CCCCC2[C]2CC2)cc1 + [H],444
C-C,[c]1ccccc1 + [CH]1CCCCC1C1CC1,428
C-H,[CH]1CCC(C2CC2)C(c2ccccc2)C1 + [H],415
C-H,[CH]1CCCC(c2ccccc2)C1C1CC1 + [H],414
C-H,[CH]1CCC(c2ccccc2)C(C2CC2)C1 + [H],414
C-H,[CH]1CCCC(C2CC2)C1c1ccccc1 + [H],412
C-C,[CH]1CCCCC1c1ccccc1 + [CH]1CC1,411
C-H,c1ccc(C2CCCC[C]2C2CC2)cc1 + [H],404
C-H,c1ccc([C]2CCCCC2C2CC2)cc1 + [H],378

### c1ccc(C2CCCCC2c2ccccc2)cc1

bond,radicals formed,enthalpy of homolysis (kJ/mol)
C-H,[c]1ccc(C2CCCCC2c2ccccc2)cc1 + [H],472
C-H,[c]1cccc(C2CCCCC2c2ccccc2)c1 + [H],470
C-H,[c]1ccccc1C1CCCCC1c1ccccc1 + [H],467
C-C,[c]1ccccc1 + [CH]1CCCCC1c1ccccc1,429
C-H,[CH]1CCC(c2ccccc2)C(c2ccccc2)C1 + [H],415
C-H,[CH]1CCCC(c2ccccc2)C1c1ccccc1 + [H],413
C-H,c1ccc([C]2CCCCC2c2ccccc2)cc1 + [H],380

### c1ccc(CC2CCCCC2C2CC2)cc1

bond,radicals formed,enthalpy of homolysis (kJ/mol)
C-H,[c]1ccc(CC2CCCCC2C2CC2)cc1 + [H],472
C-H,[c]1cccc(CC2CCCCC2C2CC2)c1 + [H],470
C-H,[c]1ccccc1CC1CCCCC1C1CC1 + [H],470
C-H,[CH]1CC1C1CCCCC1Cc1ccccc1 + [H],455
C-H,c1ccc(CC2CCCCC2[C]2CC2)cc1 + [H],444
C-C,[c]1ccccc1 + [CH2]C1CCCCC1C1CC1,432
C-H,[CH]1CCCC(C2CC2)C1Cc1ccccc1 + [H],415
C-H,[CH]1CCCC(Cc2ccccc2)C1C1CC1 + [H],414
C-H,[CH]1CCC(C2CC2)C(Cc2ccccc2)C1 + [H],414
C-H,[CH]1CCC(Cc2ccccc2)C(C2CC2)C1 + [H],414
C-H,c1ccc(CC2CCCC[C]2C2CC2)cc1 + [H],410
C-H,c1ccc(C[C]2CCCCC2C2CC2)cc1 + [H],409
C-C,[CH]1CCCCC1Cc1ccccc1 + [CH]1CC1,409
C-H,[CH](c1ccccc1)C1CCCCC1C1CC1 + [H],367
C-C,[CH2]c1ccccc1 + [CH]1CCCCC1C1CC1,322

### C#CC1CCN=N1

bond,radicals formed,enthalpy of homolysis (kJ/mol)
C-H,[C]#CC1CCN=N1 + [H],559
C-C,[C]#C + [CH]1CCN=N1,454
C-H,C#CC1[CH]CN=N1 + [H],417
C-H,C#CC1C[CH]N=N1 + [H],363
C-H,C#C[C]1CCN=N1 + [H],329

### C1CC(C2CO2)N=N1

bond,radicals formed,enthalpy of homolysis (kJ/mol)
C-H,[CH]1OC1C1CCN=N1 + [H],436
C-H,C1CC([C]2CO2)N=N1 + [H],426
C-H,[CH]1CN=NC1C1CO1 + [H],416
C-H,[CH]1CC(C2CO2)N=N1 + [H],361
C-H,C1C[C](C2CO2)N=N1 + [H],346
C-C,[CH]1CCN=N1 + [CH]1CO1,345